Enthalpies of isomers (calculated, gas phase, 298.15 K)

C11H12N6O5 (±0.9 kcal/mol):

{"isomer": "Cc1noc(N(C)C(=O)c2ncnn2C=O)c1OCC(N)=O", "delta_h_relative_to_the_lowest_isomer_listed_kcal_per_mol": 0.0}
{"isomer": "COCOc1ccc(NC(=O)c2[nH]nnc2[N+](=O)[O-])cc1N", "delta_h_relative_to_the_lowest_isomer_listed_kcal_per_mol": 50.0}
{"isomer": "CO/N=C(/c1nnon1)N(NCOc1ccccc1)C(=O)O", "delta_h_relative_to_the_lowest_isomer_listed_kcal_per_mol": 81.3}

C16H29N5OSi (±0.3 kcal/mol):

{"isomer": "CC[Si](C)(C)c1cnc2c(n1)NC[C@@H](NC(=O)[C@H](C)N(C)C)C2", "delta_h_relative_to_the_lowest_isomer_listed_kcal_per_mol": 0.0}
{"isomer": "CC[Si](C)(C)c1cnc2c(n1)NC[C@@H](NC(=O)[C@@H](C)N(C)C)C2", "delta_h_relative_to_the_lowest_isomer_listed_kcal_per_mol": 1.5}

C7H6N2O3 (±0.5 kcal/mol):

{"isomer": "CC(=O)c1cccc([N+](=O)[O-])n1", "delta_h_relative_to_the_lowest_isomer_listed_kcal_per_mol": 0.0}
{"isomer": "O=[N+]([O-])c1ncccc1[C@@H]1CO1", "delta_h_relative_to_the_lowest_isomer_listed_kcal_per_mol": 33.1}

C14H14O2 (±0.7 kcal/mol):

{"isomer": "Oc1cccc(OCCc2ccccc2)c1", "delta_h_relative_to_the_lowest_isomer_listed_kcal_per_mol": 0.0}
{"isomer": "OCCc1ccc(Oc2ccccc2)cc1", "delta_h_relative_to_the_lowest_isomer_listed_kcal_per_mol": 3.4}
{"isomer": "COCOc1cccc(-c2ccccc2)c1", "delta_h_relative_to_the_lowest_isomer_listed_kcal_per_mol": 7.0}
{"isomer": "C#CC[C@@H]1COC(=O)[C@H]1Cc1ccccc1", "delta_h_relative_to_the_lowest_isomer_listed_kcal_per_mol": 23.2}
{"isomer": "CC(=O)[C@H]1C=C[C@@H](Oc2ccccc2)C=C1", "delta_h_relative_to_the_lowest_isomer_listed_kcal_per_mol": 23.7}
{"isomer": "C1=C[C@@H](c2ccco2)[C@H](c2ccco2)CC1", "delta_h_relative_to_the_lowest_isomer_listed_kcal_per_mol": 29.3}
{"isomer": "CC#C/C(O)=C/C(=O)CCc1ccccc1", "delta_h_relative_to_the_lowest_isomer_listed_kcal_per_mol": 30.3}
{"isomer": "C#CCC(=O)O[C@@H](C=C)Cc1ccccc1", "delta_h_relative_to_the_lowest_isomer_listed_kcal_per_mol": 42.3}
{"isomer": "C#C[C@@H](C=C)OC(=O)CCc1ccccc1", "delta_h_relative_to_the_lowest_isomer_listed_kcal_per_mol": 43.5}
{"isomer": "C#C[C@@H]1CC[C@H](c2ccc(OC)cc2)C1=O", "delta_h_relative_to_the_lowest_isomer_listed_kcal_per_mol": 44.2}
{"isomer": "c1ccc(O[C@H]2C=C[C@H]([C@@H]3CO3)C=C2)cc1", "delta_h_relative_to_the_lowest_isomer_listed_kcal_per_mol": 52.2}
{"isomer": "C#CC[C@@H](/C=C\\Oc1ccccc1)OC=C", "delta_h_relative_to_the_lowest_isomer_listed_kcal_per_mol": 76.6}